Deprotonation enthalpies of CC(=O)N(C)CS, calculated (gas phase, 298.15 K, ±0.4 kcal/mol):

ion formed: atom, deprotonation enthalpy (kcal/mol)
CC(=O)N(C)C[S-]: S, 342.6
[CH2-]C(=O)N(C)CS: C, 368.5